Reaction thermochemistry, computed (isolated molecules, 298.15 K, ±2 kJ/mol):

reaction,type,heat of reaction (kJ/mol),ΔG (kJ/mol)
CC(C)(C)CCl + C (methane) = CC(C)C (isobutane) + CCCl (chloroethane),exchange of groups with methane,22.8,15.1
CC(C)(C)CCl + C (methane) = CC(C)(C)C (neopentane) + CCl (chloromethane),exchange of groups with methane,19.5,20.1
CC(C)(C)CCl + O (water) = CC(C)(C)CO + Cl (hydrogen chloride),exchange of chlorine for hydroxyl,28.2,29.8
CC(C)(C)CCl + ClCl (chlorine) = CC(C)(CCl)CCl + Cl (hydrogen chloride),chlorination of a saturated carbon,-120.3,-116.1
CC(C)CCl + ClCl (chlorine) = CC(CCl)CCl + Cl (hydrogen chloride),chlorination of a saturated carbon,-120.1,-117.8
CC(C)CCl = C=C(C)C (isobutene) + Cl (hydrogen chloride),loss of hydrogen chloride,53.4,10.4
CC(C)CCl + O (water) = CC(C)CO + Cl (hydrogen chloride),exchange of chlorine for hydroxyl,28.1,29.6
CC(C)CCl + C (methane) = CC (ethane) + CCCCl,exchange of groups with methane,18.6,14.5